Computed positions (bohr), molecules relaxed and distorted. Atoms in the order of the SMILES, hydrogens last

CO[C@H]1CC[C@H](CC#N)C1

Relaxed:
atom x y z
C1 -2.854 -1.586 -5.035
O2 -0.714 -1.237 -3.490
C3 -0.881 0.947 -1.940
C4 -2.564 0.510 0.366
C5 -0.926 -1.074 2.178
C6 1.829 -0.755 1.252
C7 3.719 -0.208 3.371
C8 3.072 2.101 4.752
N9 2.492 3.935 5.787
C10 1.704 1.322 -0.761
H11 -4.571 -1.897 -3.930
H12 -2.500 -3.246 -6.188
H13 -3.151 0.048 -6.267
H14 -1.495 2.558 -3.083
H15 -3.006 2.338 1.211
H16 -4.347 -0.398 -0.110
H17 -1.466 -3.058 2.130
H18 -1.147 -0.424 4.120
H19 2.438 -2.499 0.342
H20 5.620 0.012 2.609
H21 3.770 -1.766 4.719
H22 3.214 1.193 -2.153
H23 1.770 3.186 0.125

0.0116 hartree higher:
atom x y z
C1 -2.854 -1.586 -5.035
O2 -0.714 -1.237 -3.490
C3 -0.881 0.947 -1.940
C4 -2.564 0.510 0.366
C5 -0.926 -1.074 2.178
C6 1.829 -0.755 1.252
C7 3.719 -0.208 3.371
C8 3.072 2.101 4.752
N9 2.492 3.935 5.787
C10 1.553 1.335 -0.623
H11 -4.571 -1.897 -3.930
H12 -2.500 -3.246 -6.188
H13 -3.151 0.048 -6.267
H14 -1.495 2.558 -3.083
H15 -3.006 2.338 1.211
H16 -4.347 -0.398 -0.110
H17 -1.466 -3.058 2.130
H18 -1.147 -0.424 4.120
H19 2.438 -2.499 0.342
H20 5.620 0.012 2.609
H21 3.770 -1.766 4.719
H22 3.214 1.193 -2.153
H23 1.770 3.186 0.125

C=C/C=N/OC(=O)C[C@H]1CO1

0.1285 hartree higher:
atom x y z
C1 0.958 -5.112 6.901
C2 0.595 -4.095 4.735
C3 0.930 -1.565 4.145
N4 0.160 -0.675 2.074
O5 0.898 1.734 1.687
C6 0.478 2.865 -0.716
O7 0.735 5.289 -0.428
C8 -1.067 1.510 -2.178
C9 -1.460 2.937 -4.794
C10 0.037 2.549 -6.835
O11 -2.200 1.402 -6.829
H12 2.127 -3.911 8.530
H13 0.577 -7.172 7.431
H14 -0.561 -5.525 3.439
H15 2.032 -0.473 5.571
H16 -2.848 0.729 -1.518
H17 0.077 -0.346 -2.796
H18 -2.748 4.722 -4.433
H19 1.829 1.436 -6.806
H20 0.149 4.249 -7.937

Relaxed:
atom x y z
C1 1.050 -5.149 7.109
C2 0.361 -4.175 4.884
C3 0.938 -1.584 4.207
N4 0.223 -0.741 2.055
O5 0.985 1.801 1.831
C6 0.321 2.895 -0.421
O7 0.922 5.053 -0.736
C8 -1.101 1.311 -2.303
C9 -1.636 2.808 -4.650
C10 0.045 2.686 -6.825
O11 -2.301 1.331 -6.808
H12 2.069 -4.029 8.482
H13 0.609 -7.077 7.604
H14 -0.661 -5.283 3.504
H15 1.960 -0.380 5.521
H16 -2.845 0.640 -1.438
H17 -0.012 -0.375 -2.759
H18 -2.763 4.499 -4.405
H19 1.717 1.509 -6.725
H20 0.123 4.261 -8.126

C=C[C@@H]1C=C[C@@H](C=C)C=C1

Relaxed:
atom x y z
C1 -5.823 3.734 -2.649
C2 -3.435 3.111 -2.151
C3 -2.657 0.841 -0.614
C4 -1.221 1.666 1.692
C5 1.138 0.957 2.217
C6 2.655 -0.836 0.620
C7 3.440 -3.101 2.161
C8 5.829 -3.743 2.624
C9 1.216 -1.666 -1.683
C10 -1.142 -0.954 -2.208
H11 -6.283 5.380 -3.765
H12 -7.378 2.603 -1.954
H13 -1.899 4.264 -2.867
H14 -4.399 -0.107 -0.014
H15 -2.194 2.953 2.954
H16 2.049 1.651 3.914
H17 4.393 0.114 0.014
H18 1.904 -4.235 2.912
H19 6.292 -5.388 3.743
H20 7.382 -2.633 1.892
H21 2.186 -2.959 -2.939
H22 -2.055 -1.653 -3.902

0.0129 hartree higher:
atom x y z
C1 -5.797 3.786 -2.634
C2 -3.371 3.083 -2.091
C3 -2.579 0.821 -0.568
C4 -1.184 1.709 1.620
C5 1.180 1.009 2.190
C6 2.629 -0.828 0.594
C7 3.428 -3.078 2.140
C8 5.807 -3.766 2.653
C9 1.247 -1.657 -1.624
C10 -1.155 -0.982 -2.203
H11 -6.229 5.410 -3.762
H12 -7.369 2.609 -1.959
H13 -1.938 4.217 -2.830
H14 -4.361 -0.099 -0.032
H15 -2.212 2.957 2.930
H16 2.070 1.702 3.912
H17 4.344 0.113 0.041
H18 1.941 -4.170 2.952
H19 6.246 -5.334 3.685
H20 7.363 -2.608 1.918
H21 2.186 -2.959 -2.939
H22 -2.034 -1.656 -3.873

C/C=C\N(C)CC=O

Relaxed:
atom x y z
C1 1.657 2.775 -3.388
C2 -0.278 0.718 -3.549
C3 -0.633 -1.078 -1.808
N4 0.696 -1.224 0.503
C5 0.579 -3.702 1.688
C6 0.249 0.834 2.232
C7 -2.416 1.064 3.248
O8 -4.135 -0.327 2.701
H9 3.201 2.215 -2.148
H10 2.433 3.184 -5.248
H11 0.863 4.541 -2.669
H12 -1.477 0.653 -5.202
H13 -2.013 -2.559 -2.133
H14 -1.340 -4.237 2.245
H15 1.311 -5.106 0.379
H16 1.781 -3.706 3.358
H17 0.707 2.643 1.350
H18 1.514 0.663 3.861
H19 -2.704 2.654 4.578

0.2318 hartree higher:
atom x y z
C1 1.534 2.909 -2.957
C2 0.057 0.830 -3.304
C3 -0.608 -1.017 -1.951
N4 0.560 -1.285 0.550
C5 0.626 -3.638 1.612
C6 0.399 0.991 2.460
C7 -2.552 1.053 3.137
O8 -3.975 -0.495 2.482
H9 3.728 2.261 -2.073
H10 2.172 3.568 -5.586
H11 0.707 4.379 -2.697
H12 -1.380 1.085 -4.761
H13 -1.821 -2.675 -1.734
H14 -1.058 -4.277 2.599
H15 1.353 -5.017 0.406
H16 1.764 -3.582 3.283
H17 1.001 2.863 1.695
H18 1.491 0.546 3.670
H19 -2.770 2.557 4.381